## Calculated tautomeric equilibria (isolated molecules, 298.15 K, machine-learned potential, ±1.7 kJ/mol)

tautomer A: tautomer B, ΔH (A to B) (kJ/mol), ΔG (A to B) (kJ/mol)
- COCOC(O)=CCO: COCOC(=O)CCO, -109, -106